## Bond strengths (computed, isolated molecules, 298.15 K, some bonds left out, from a machine-learned potential, ±0.5 kcal/mol)

### CC(C)C1CCOCO1

{"bond": "C-H", "radicals_formed": "CC(C)C1[CH]COCO1 + [H]", "bond_dissociation_enthalpy_kcal_per_mol": 101.8}
{"bond": "C-H", "radicals_formed": "[CH2]C(C)C1CCOCO1 + [H]", "bond_dissociation_enthalpy_kcal_per_mol": 101.8}
{"bond": "C-H", "radicals_formed": "C[C](C)C1CCOCO1 + [H]", "bond_dissociation_enthalpy_kcal_per_mol": 97.7}
{"bond": "C-H", "radicals_formed": "CC(C)C1C[CH]OCO1 + [H]", "bond_dissociation_enthalpy_kcal_per_mol": 96.2}
{"bond": "C-H", "radicals_formed": "CC(C)[C]1CCOCO1 + [H]", "bond_dissociation_enthalpy_kcal_per_mol": 95.6}
{"bond": "C-C", "radicals_formed": "[CH3] + C[CH]C1CCOCO1", "bond_dissociation_enthalpy_kcal_per_mol": 89.2}
{"bond": "C-C", "radicals_formed": "C[CH]C + [CH]1CCOCO1", "bond_dissociation_enthalpy_kcal_per_mol": 86.8}

### CC(C)C1CCS1

{"bond": "C-H", "radicals_formed": "[CH2]C(C)C1CCS1 + [H]", "bond_dissociation_enthalpy_kcal_per_mol": 102.1}
{"bond": "C-H", "radicals_formed": "CC(C)C1[CH]CS1 + [H]", "bond_dissociation_enthalpy_kcal_per_mol": 99.5}
{"bond": "C-H", "radicals_formed": "C[C](C)C1CCS1 + [H]", "bond_dissociation_enthalpy_kcal_per_mol": 95.6}
{"bond": "C-H", "radicals_formed": "CC(C)C1C[CH]S1 + [H]", "bond_dissociation_enthalpy_kcal_per_mol": 93.5}
{"bond": "C-H", "radicals_formed": "CC(C)[C]1CCS1 + [H]", "bond_dissociation_enthalpy_kcal_per_mol": 93.0}
{"bond": "C-C", "radicals_formed": "[CH3] + C[CH]C1CCS1", "bond_dissociation_enthalpy_kcal_per_mol": 87.4}
{"bond": "C-C", "radicals_formed": "C[CH]C + [CH]1CCS1", "bond_dissociation_enthalpy_kcal_per_mol": 84.0}

### CC(C)C1CCSCN1

{"bond": "C-H", "radicals_formed": "[CH2]C(C)C1CCSCN1 + [H]", "bond_dissociation_enthalpy_kcal_per_mol": 101.4}
{"bond": "C-H", "radicals_formed": "CC(C)C1[CH]CSCN1 + [H]", "bond_dissociation_enthalpy_kcal_per_mol": 98.6}
{"bond": "C-H", "radicals_formed": "C[C](C)C1CCSCN1 + [H]", "bond_dissociation_enthalpy_kcal_per_mol": 97.2}
{"bond": "N-H", "radicals_formed": "CC(C)C1CCSC[N]1 + [H]", "bond_dissociation_enthalpy_kcal_per_mol": 94.7}
{"bond": "C-H", "radicals_formed": "CC(C)C1C[CH]SCN1 + [H]", "bond_dissociation_enthalpy_kcal_per_mol": 93.1}
{"bond": "C-H", "radicals_formed": "CC(C)C1CCS[CH]N1 + [H]", "bond_dissociation_enthalpy_kcal_per_mol": 90.4}
{"bond": "C-C", "radicals_formed": "[CH3] + C[CH]C1CCSCN1", "bond_dissociation_enthalpy_kcal_per_mol": 87.6}
{"bond": "C-C", "radicals_formed": "C[CH]C + [CH]1CCSCN1", "bond_dissociation_enthalpy_kcal_per_mol": 82.8}

### CC(C)C1CCc2cnc3c(c2C1)CC3

{"bond": "C-H", "radicals_formed": "CC(C)C1CCc2[c]nc3c(c2C1)CC3 + [H]", "bond_dissociation_enthalpy_kcal_per_mol": 107.5}
{"bond": "C-H", "radicals_formed": "[CH2]C(C)C1CCc2cnc3c(c2C1)CC3 + [H]", "bond_dissociation_enthalpy_kcal_per_mol": 101.3}
{"bond": "C-H", "radicals_formed": "CC(C)C1[CH]Cc2cnc3c(c2C1)CC3 + [H]", "bond_dissociation_enthalpy_kcal_per_mol": 98.7}
{"bond": "C-H", "radicals_formed": "CC(C)[C]1CCc2cnc3c(c2C1)CC3 + [H]", "bond_dissociation_enthalpy_kcal_per_mol": 96.5}
{"bond": "C-H", "radicals_formed": "C[C](C)C1CCc2cnc3c(c2C1)CC3 + [H]", "bond_dissociation_enthalpy_kcal_per_mol": 96.5}
{"bond": "C-H", "radicals_formed": "CC(C)C1CCc2cnc3c(c2C1)C[CH]3 + [H]", "bond_dissociation_enthalpy_kcal_per_mol": 93.6}
{"bond": "C-H", "radicals_formed": "CC(C)C1CCc2cnc3c(c2C1)[CH]C3 + [H]", "bond_dissociation_enthalpy_kcal_per_mol": 92.3}
{"bond": "C-C", "radicals_formed": "[CH3] + C[CH]C1CCc2cnc3c(c2C1)CC3", "bond_dissociation_enthalpy_kcal_per_mol": 87.1}
{"bond": "C-H", "radicals_formed": "CC(C)C1[CH]c2c(cnc3c2CC3)CC1 + [H]", "bond_dissociation_enthalpy_kcal_per_mol": 86.1}
{"bond": "C-H", "radicals_formed": "CC(C)C1C[CH]c2cnc3c(c2C1)CC3 + [H]", "bond_dissociation_enthalpy_kcal_per_mol": 85.9}
{"bond": "C-C", "radicals_formed": "C[CH]C + [CH]1CCc2cnc3c(c2C1)CC3", "bond_dissociation_enthalpy_kcal_per_mol": 85.5}

### CC(C)C1CNC1

{"bond": "C-H", "radicals_formed": "[CH2]C(C)C1CNC1 + [H]", "bond_dissociation_enthalpy_kcal_per_mol": 101.9}
{"bond": "C-H", "radicals_formed": "CC(C)[C]1CNC1 + [H]", "bond_dissociation_enthalpy_kcal_per_mol": 100.2}
{"bond": "C-H", "radicals_formed": "C[C](C)C1CNC1 + [H]", "bond_dissociation_enthalpy_kcal_per_mol": 97.2}
{"bond": "C-H", "radicals_formed": "CC(C)C1[CH]NC1 + [H]", "bond_dissociation_enthalpy_kcal_per_mol": 93.7}
{"bond": "N-H", "radicals_formed": "CC(C)C1C[N]C1 + [H]", "bond_dissociation_enthalpy_kcal_per_mol": 93.7}
{"bond": "C-C", "radicals_formed": "C[CH]C + [CH]1CNC1", "bond_dissociation_enthalpy_kcal_per_mol": 90.3}
{"bond": "C-C", "radicals_formed": "[CH3] + C[CH]C1CNC1", "bond_dissociation_enthalpy_kcal_per_mol": 88.3}

### CC(C)C1CNC1CN

{"bond": "C-H", "radicals_formed": "[CH2]C(C)C1CNC1CN + [H]", "bond_dissociation_enthalpy_kcal_per_mol": 102.1}
{"bond": "C-H", "radicals_formed": "CC(C)[C]1CNC1CN + [H]", "bond_dissociation_enthalpy_kcal_per_mol": 100.0}
{"bond": "N-H", "radicals_formed": "CC(C)C1CNC1C[NH] + [H]", "bond_dissociation_enthalpy_kcal_per_mol": 100.0}
{"bond": "C-H", "radicals_formed": "C[C](C)C1CNC1CN + [H]", "bond_dissociation_enthalpy_kcal_per_mol": 97.1}
{"bond": "N-H", "radicals_formed": "CC(C)C1C[N]C1CN + [H]", "bond_dissociation_enthalpy_kcal_per_mol": 94.5}
{"bond": "C-H", "radicals_formed": "CC(C)C1[CH]NC1CN + [H]", "bond_dissociation_enthalpy_kcal_per_mol": 94.4}
{"bond": "C-H", "radicals_formed": "CC(C)C1CN[C]1CN + [H]", "bond_dissociation_enthalpy_kcal_per_mol": 94.2}
{"bond": "C-C", "radicals_formed": "C[CH]C + NCC1[CH]CN1", "bond_dissociation_enthalpy_kcal_per_mol": 91.0}
{"bond": "C-H", "radicals_formed": "CC(C)C1CNC1[CH]N + [H]", "bond_dissociation_enthalpy_kcal_per_mol": 89.6}
{"bond": "C-C", "radicals_formed": "[CH3] + C[CH]C1CNC1CN", "bond_dissociation_enthalpy_kcal_per_mol": 88.3}
{"bond": "C-N", "radicals_formed": "[CH2]C1NCC1C(C)C + [NH2]", "bond_dissociation_enthalpy_kcal_per_mol": 86.1}
{"bond": "C-C", "radicals_formed": "CC(C)C1[CH]NC1 + [CH2]N", "bond_dissociation_enthalpy_kcal_per_mol": 80.0}